Bond dissociation enthalpies (computed, isolated molecules, 298.15 K, some bonds left out, machine-learned potential, ±0.5 kcal/mol)

**CN=CCSC**

bond: radicals formed | bond dissociation enthalpy (kcal/mol)
- C-S: [CH2]C=NC + C[S] | 62.7
- C-N: [CH3] + CSCC=[N] | 74.8
- C-S: CN=CC[S] + [CH3] | 74.9
- C-C: [CH]=NC + [CH2]SC | 83.1
- C-H: CN=C[CH]SC + [H] | 84.3
- C-H: [CH2]N=CCSC + [H] | 88.7
- C-H: [CH2]SCC=NC + [H] | 94.1
- C-H: CN=[C]CSC + [H] | 98.2

**N#CCC1CN1c1ccc(F)cc1**

- C-C: [CH2]C#N + Fc1ccc(N2[CH]C2)cc1 | 89.5
- C-H: N#C[CH]C1CN1c1ccc(F)cc1 + [H] | 91.9
- C-N: N#CCC1C[N]1 + Fc1cc[c]cc1 | 97.0
- C-H: N#CCC1[CH]N1c1ccc(F)cc1 + [H] | 104.0
- C-H: N#CC[C]1CN1c1ccc(F)cc1 + [H] | 105.4
- C-H: N#CCC1CN1c1[c]cc(F)cc1 + [H] | 113.8
- C-H: N#CCC1CN1c1c[c]c(F)cc1 + [H] | 115.2
- C-C: [C]#N + [CH2]C1CN1c1ccc(F)cc1 | 118.4
- C-F: N#CCC1CN1c1cc[c]cc1 + [F] | 126.5

**CS(=O)(=O)c1cnccc1N**

- C-S: [CH3] + Nc1ccncc1[S](=O)=O | 72.9
- C-S: C[S](=O)=O + Nc1[c]cncc1 | 86.7
- N-H: CS(=O)(=O)c1cnccc1[NH] + [H] | 101.5
- C-H: [CH2]S(=O)(=O)c1cnccc1N + [H] | 104.5
- C-H: CS(=O)(=O)c1cn[c]cc1N + [H] | 107.9
- C-H: CS(=O)(=O)c1[c]nccc1N + [H] | 108.6
- C-N: CS(=O)(=O)c1[c]ccnc1 + [NH2] | 112.1
- C-H: CS(=O)(=O)c1cnc[c]c1N + [H] | 114.0

**C[Si](C)(C)CC(=O)OO**

- O-O: C[Si](C)(C)CC([O])=O + [OH] | 45.6
- C-O: C[Si](C)(C)C[C]=O + [O]O | 83.0
- C-Si: C[Si](C)C + [CH2]C(=O)OO | 91.4
- C-Si: [CH3] + C[Si](C)CC(=O)OO | 93.2
- O-H: C[Si](C)(C)CC(=O)O[O] + [H] | 96.4
- C-H: C[Si](C)(C)[CH]C(=O)OO + [H] | 96.9
- C-H: [CH2][Si](C)(C)CC(=O)OO + [H] | 101.4

**O=C(O)c1ncccc1CCO**

- C-C: [CH2]c1cccnc1C(=O)O + [CH2]O | 76.4
- C-H: O=C(O)c1ncccc1[CH]CO + [H] | 90.6
- C-H: O=C(O)c1ncccc1C[CH]O + [H] | 95.3
- C-O: [CH2]Cc1cccnc1C(=O)O + [OH] | 95.8
- C-C: O=[C]O + OCCc1[c]nccc1 | 101.9
- O-H: [O]CCc1cccnc1C(=O)O + [H] | 104.8
- C-C: O=C(O)c1[c]cccn1 + [CH2]CO | 106.7
- C-H: O=C(O)c1n[c]ccc1CCO + [H] | 109.1
- O-H: [O]C(=O)c1ncccc1CCO + [H] | 112.5
- C-O: O=[C]c1ncccc1CCO + [OH] | 112.9
- C-H: O=C(O)c1ncc[c]c1CCO + [H] | 113.3
- C-H: O=C(O)c1nc[c]cc1CCO + [H] | 113.9

**CC(C)(C)C1CCC(Cc2ccccc2)CC1**

- C-C: CC(C)(C)C1CC[CH]CC1 + [CH2]c1ccccc1 | 77.6
- C-C: C[C](C)C + [CH]1CCC(Cc2ccccc2)CC1 | 83.2
- C-C: [CH3] + C[C](C)C1CCC(Cc2ccccc2)CC1 | 85.5
- C-H: CC(C)(C)C1CCC([CH]c2ccccc2)CC1 + [H] | 88.4
- C-H: CC(C)(C)C1CC[C](Cc2ccccc2)CC1 + [H] | 97.4
- C-H: CC(C)(C)[C]1CCC(Cc2ccccc2)CC1 + [H] | 97.5
- C-H: CC(C)(C)C1[CH]CC(Cc2ccccc2)CC1 + [H] | 98.3
- C-H: CC(C)(C)C1C[CH]C(Cc2ccccc2)CC1 + [H] | 99.2
- C-H: [CH2]C(C)(C)C1CCC(Cc2ccccc2)CC1 + [H] | 101.7
- C-C: [CH2]C1CCC(C(C)(C)C)CC1 + [c]1ccccc1 | 103.4
- C-H: CC(C)(C)C1CCC(Cc2[c]cccc2)CC1 + [H] | 112.3
- C-H: CC(C)(C)C1CCC(Cc2c[c]ccc2)CC1 + [H] | 112.4
- C-H: CC(C)(C)C1CCC(Cc2cc[c]cc2)CC1 + [H] | 112.8